Geometry (calculated, gas phase, Å, at the energy minimum):

42
C16H21N3OS
C -0.8225 -2.5014 2.3835
H -1.7176 -3.0001 5.1717
C 2.6313 2.7033 -1.3906
C -0.0027 -0.1371 -2.9941
C 1.7862 1.6978 -2.0431
C 3.2036 1.3480 -4.0830
C 1.1214 0.1506 -3.7443
C -1.5469 -1.2027 2.7081
H -1.5449 -3.2182 1.9821
C -2.0590 -0.5368 1.4333
S -2.9621 -1.4201 3.8178
C 2.0538 1.0828 -3.2805
H -2.5168 0.4191 1.6890
H -2.4171 1.9859 -1.6896
H 1.2999 -0.3378 -4.6916
C -2.1261 -2.0013 5.3030
C -2.1837 1.5479 -0.7197
H 0.7639 -3.1745 1.0733
H -1.3350 -1.3111 5.5914
C 4.1354 1.4967 -4.8355
C 0.2745 -2.2419 1.3529
N 0.6919 1.4117 -1.3248
H -2.0160 -0.4816 -1.4024
H 4.9731 1.6566 -5.4672
O 4.3057 4.0727 -1.0527
H -0.7273 -0.8612 -3.3381
H -0.8473 -2.2252 -0.3365
C -0.9209 -0.3473 0.4285
H 2.2700 3.0786 -0.4377
H -1.6008 2.2746 -0.1553
H 5.1053 4.3098 -1.5278
N -0.2124 -1.5933 0.1420
H -0.1851 0.3408 0.8587
H -0.3907 -2.9405 3.2847
H 1.0412 -1.5944 1.7864
H -2.8366 -1.1656 0.9836
H -0.8499 -0.5176 3.2022
H -3.1214 1.3657 -0.1989
C -1.3841 0.2588 -0.8994
H -2.8725 -2.0286 6.0931
N 3.7254 3.1229 -1.8964
C -0.1833 0.5140 -1.7762
SMILES: C#Cc1ccc([C@H](C)[C@H]2C[C@@H](SC)CCN2)nc1/C=N/O

42
C16H21N3OS
H 1.0739 4.1542 -1.3409
S 0.1423 -0.2253 4.1952
H 0.7407 1.6711 2.7996
H 0.4708 -2.8937 0.6974
C -0.1367 2.1218 -2.6147
C 1.0383 -1.6063 -0.8983
H 0.0338 -2.2676 3.1149
C 1.3321 3.1974 -0.9099
H 1.4619 -3.6612 -1.3669
H 2.1105 1.3804 0.2328
C 0.7689 2.0041 -1.5418
C -0.2594 -1.2712 2.7682
H -1.1273 5.4005 -4.0041
C 0.9761 -2.8068 -1.8358
H -3.0637 -2.1988 0.9712
C -1.7469 -1.2954 2.4356
C 0.5565 -0.9261 1.5284
O 2.4693 2.1343 0.7580
H -0.7178 -1.1931 -3.0089
H -1.0250 1.5705 3.0608
N -1.2135 -1.8981 0.0676
C -0.0447 1.4342 3.5133
C -0.6692 0.9473 -3.1439
H 0.3289 0.0969 1.2227
C -2.0102 -2.2221 1.2491
H 1.6237 -0.9672 1.7579
C 0.2142 -1.8763 0.3792
N 1.1249 0.8059 -1.0533
H 0.0381 2.1111 4.3605
N 2.0891 3.2885 0.1324
C 0.6086 -0.3207 -1.5590
H 1.4842 -2.6032 -2.7778
C -0.5127 3.3921 -3.1464
C -0.8406 4.4598 -3.6032
H -1.7745 -3.2518 1.5313
H 2.0713 -1.4518 -0.5790
H -1.3699 1.0077 -3.9644
C -0.3027 -0.2791 -2.6137
H -1.4889 -0.9772 -0.2604
H -2.0794 -0.2849 2.1798
H -0.0562 -3.0848 -2.0405
H -2.3190 -1.6151 3.3072
SMILES: C#Cc1ccc([C@H](C)[C@H]2C[C@@H](SC)CCN2)nc1/C=N\O

28
C11H15NO
H 1.6428 -4.0662 -2.0611
H 2.8976 -2.8379 -1.9506
N 0.8703 3.3329 -0.1959
C -1.9450 0.5095 0.3450
H -0.2094 0.7213 -1.7441
H 0.5955 1.2758 1.2401
O -1.2838 3.7578 0.3149
H -2.3077 1.9461 1.9023
C 1.0686 -2.3253 -0.9421
C -1.5316 1.2309 1.6320
C -0.9173 -0.4854 -0.1223
C -0.7352 -1.6954 0.5497
C 0.2399 -2.5988 0.1470
H 2.5296 -3.8566 -0.5572
H -2.8944 0.0006 0.5199
C -0.2064 1.9681 1.5017
H -2.1202 1.2501 -0.4367
H -1.3681 -1.9346 1.3957
H 1.6792 2.7544 -0.0841
H 0.8888 4.0934 -0.8498
C -0.0875 -0.2114 -1.2072
C -0.2794 3.0940 0.4894
H -1.4483 0.5066 2.4444
H 0.3580 -3.5326 0.6825
C 0.8907 -1.1167 -1.6103
H 1.5200 -0.8810 -2.4595
C 2.0936 -3.3242 -1.4010
H 0.0600 2.4245 2.4574
SMILES: Cc1ccc(CCCC(N)=O)cc1

36
C12H22N2
C -0.6665 0.6079 2.2811
H 0.3588 -1.1992 1.8238
C 1.0160 -1.2229 -0.6230
H 0.9659 0.7211 3.7018
N -2.0193 -0.4949 -1.0712
H -2.9378 0.1264 0.6579
H 0.7749 -0.2261 -3.9353
C 1.5185 -0.9427 -2.0369
H 1.9925 -1.8397 -2.4387
H 0.3729 1.5549 -2.2782
H -0.3196 -1.3032 -3.1026
H 2.2909 -0.1697 -2.0158
H -1.2556 1.3702 1.7671
H 2.5295 1.8088 1.8538
N -1.5299 -1.4376 1.0629
C 0.6609 1.2060 2.7733
C 1.7635 1.0450 1.7181
C 0.3874 -0.4828 -2.9484
H 0.5237 2.2637 3.0026
C -0.3296 0.7204 -2.3444
H -3.3816 -1.5036 0.1316
H 2.2656 0.0826 1.8401
H 1.8589 -1.4696 0.0296
H 0.3696 -2.1044 -0.6343
H -1.9291 -1.7595 1.9358
C -0.3898 -0.5645 1.3370
H -1.7148 -1.3619 -1.4990
H -1.2979 1.3470 -0.5439
H -1.1567 1.0377 -2.9801
H 0.6115 2.0660 0.2326
H -1.2680 0.2669 3.1262
C 0.2322 -0.0618 0.0087
C 1.1710 1.1282 0.3171
C -0.8835 0.4198 -0.9552
C -2.5491 -0.8091 0.2337
H 1.9649 1.1807 -0.4276
SMILES: C1CCC23CCCC[C@H]2NCN[C@@H]3C1